# Geometry (computed, gas phase, Å, at the energy minimum)

32
C8H8F5N5O5S
N -0.7905 -3.1971 -1.9203
H -1.7908 -3.0418 -1.8484
F -0.4992 -3.3736 0.3515
H 1.1992 2.6753 2.9425
H -1.5487 3.9114 0.6723
O -0.7432 -1.4490 -3.6387
C 0.8686 0.4302 0.4496
O 1.8456 0.5200 1.4049
C -0.1333 -0.6368 -1.2820
F 3.5784 -0.1182 2.4981
C -1.2185 0.1906 -1.1110
H 1.8296 2.8797 1.3026
H -2.3165 2.5392 1.4731
C 2.8272 -0.4378 1.4593
H 0.8625 -4.0022 -0.9687
O -2.9258 0.9648 -2.4469
N -1.2602 1.1872 -0.2462
O -2.9728 -1.1143 -1.8111
C -0.2145 -3.9361 -0.8563
F -0.7686 -5.1610 -0.8368
C 0.9730 3.0470 1.9451
N -0.2283 2.4257 1.3948
O 1.3758 -2.2601 -2.5953
H 0.7937 4.1181 1.9965
F 2.3331 -1.6472 1.6492
C -1.4575 3.2008 1.4954
H -1.4363 3.7388 2.4390
S 0.0065 -1.8991 -2.5215
C -0.2024 1.3864 0.5397
N 0.9067 -0.5031 -0.4406
F 3.5805 -0.4412 0.3768
N -2.4731 0.0035 -1.8665

Structure: CN(C)c1nc([N+](=O)[O-])c(S(=O)(=O)NC(F)F)nc1OC(F)(F)F

31
C8H14F3N3O2Si
H -2.5798 -1.0662 -0.9973
O 1.9936 -0.7027 1.3435
H 0.9947 2.1064 -1.9619
H -2.5562 -0.2480 -2.5655
C -1.9310 -0.6493 -1.7677
N -0.2291 -0.6588 1.4212
N 1.0121 -1.5937 3.2248
N 1.5471 -0.0499 0.1543
F 1.0026 3.3960 -4.1037
H 2.3293 -2.2628 4.6741
C -0.1850 -2.1488 3.8273
F 0.9724 1.4784 -5.0635
C 2.2752 -2.2071 3.5896
C 0.8819 -1.0091 2.0197
H 0.9716 0.5313 -2.7611
H -2.4764 1.7091 0.4764
H -1.1806 2.8424 0.0872
H 3.0995 -1.6033 3.2261
Si -0.8519 0.6817 -1.0556
F -0.6724 2.8428 -5.3416
H -0.3842 -3.1600 3.4628
H -0.0470 -2.1818 4.9058
H -2.4661 2.5378 -1.0859
C -1.8358 2.0755 -0.3259
O -0.4779 1.8793 -3.4229
H -1.0321 -1.5161 3.5867
C 0.1988 2.3863 -4.4573
C 0.3435 1.3283 -2.3618
C 0.2476 -0.0615 0.2726
H 2.3659 -3.2166 3.1798
H -1.3300 -1.4598 -2.1800

Structure: CN(C)c1nc([Si](C)(C)COC(F)(F)F)no1

25
C9H10N4O2
H -2.8988 1.6713 -1.2340
C -2.5195 2.2352 0.8145
H -1.2740 2.4640 3.7473
H 1.6055 -0.9112 -3.2018
C 0.0235 1.2381 3.2374
N -1.7794 2.1118 1.9188
H 3.2298 -1.3857 -0.8935
H 2.7161 -3.0852 -1.0014
C -1.1885 0.6825 -0.3332
C -0.7281 1.2811 1.9376
N -0.6315 -0.1575 -1.2686
C 2.4334 -2.0949 -0.6524
N 1.1777 -1.7231 -1.2857
H 1.6840 -2.6733 -3.0475
O -0.5060 2.0393 4.1719
H 0.1211 -1.8883 -3.0913
O 0.9964 0.5653 3.4335
C 1.1438 -1.7854 -2.7311
C -0.3847 0.5276 0.8160
C -2.2720 1.5386 -0.3646
C 0.4414 -0.7743 -0.6525
H -0.9629 -0.3129 -2.2010
N 0.6283 -0.3790 0.5839
H 2.2958 -2.1068 0.4230
H -3.3515 2.9228 0.8746

Structure: CN(C)c1nc2c(C(=O)O)nccc2[nH]1

36
C11H15F3N6S
H -0.9066 -4.4139 -1.4574
H -2.2851 2.4126 -1.8559
H 2.1776 1.3563 1.4773
N -2.8563 1.3109 -0.2610
H 2.6014 -2.9255 -0.6310
C -0.3008 2.4004 2.2477
H 1.7544 -3.3882 -2.1128
H -2.9358 0.9491 -2.2077
N -1.3559 4.3341 -0.3693
N -2.3176 1.4391 -1.5777
H -1.1056 -4.4516 0.3061
C 1.8639 -3.6044 -1.0458
H 2.9934 1.5940 -1.3154
H 2.1797 2.8200 0.5106
H 0.5123 1.7727 -1.0352
C -1.0726 -0.1891 0.4621
C -0.3770 -4.4916 -0.5022
C -1.8271 1.0623 0.7259
C 0.2023 -0.0053 0.0686
C 0.1742 -2.1721 -0.1387
N 0.6090 -3.4462 -0.3329
H 2.8395 0.1770 -0.5333
N 3.0332 1.1626 -0.4011
C -0.9996 3.3683 0.1578
H -2.3364 1.0726 1.6901
C -0.6061 2.1031 0.7758
N 0.9317 -1.1116 -0.2823
F -1.3897 2.8753 2.8671
F 0.0797 1.3028 2.8982
H 0.1251 -5.4540 -0.4537
H -3.3978 2.1271 -0.0040
S -1.4806 -1.8582 0.3812
C 2.0231 1.7433 0.4710
C 0.5917 1.4403 0.0042
F 0.6556 3.3172 2.3938
H 2.2027 -4.6296 -0.9203

Structure: CN(C)c1nc2c(s1)[C@H](NN)[C@@](C#N)(C(F)(F)F)[C@H]2CN

36
C11H15F3N6S
H 0.9356 -4.0179 3.7502
N 2.6851 1.9263 0.0191
N 1.0782 -2.3057 2.5986
C 0.2770 -3.3477 3.2040
C 2.1351 -1.7358 3.4151
H 2.7166 1.1328 0.6485
H -3.5858 -1.0246 -3.3850
C -1.6584 2.6930 -1.3525
C 0.3510 1.4740 -0.4212
H -2.7145 0.4981 -0.6670
C -0.3813 1.2398 -2.8092
N -2.0967 -0.8037 -2.1051
N -0.0405 1.0403 -3.8963
F -2.6609 2.7171 -2.2250
H 2.6927 -2.5498 3.8719
H -1.2542 -1.1365 -2.5629
H 0.1898 2.3135 0.2580
S -1.0252 -1.9422 0.9161
C 1.7275 1.6679 -1.0490
C 0.4930 -1.4844 1.6872
H 1.7030 2.5353 -1.7100
C -0.9059 -0.5054 -0.0258
N 1.0089 -0.3456 1.2907
H 3.6114 2.0511 -0.3647
H 1.9648 0.7911 -1.6633
H 1.7351 -1.0873 4.1998
F -2.1785 2.8343 -0.1303
H 2.7968 -1.1492 2.7874
H -0.2280 -3.9270 2.4327
C 0.2014 0.1823 0.3167
C -0.8496 1.4028 -1.4337
C -1.7668 0.1276 -1.0572
N -3.0327 -0.2586 -3.0296
F -0.8903 3.7612 -1.5892
H -0.4737 -2.9474 3.8930
H -2.5598 0.1805 -3.8119

Structure: CN(C)c1nc2c(s1)[C@H](NN)[C@@](C#N)(C(F)(F)F)[C@@H]2CN

32
C14H14N4
C 1.4323 0.1224 -1.6278
H -3.5160 -0.4648 1.9707
N -1.8498 0.1699 0.0880
C -0.1558 -0.6881 1.6426
C -2.1302 -1.1943 3.4545
C 0.4731 0.0529 -0.5988
C -0.7724 -1.4282 3.7155
H -2.8704 -1.4156 4.2096
H -1.2454 3.1107 -1.6868
N -1.2875 1.0195 -1.9955
C -2.4887 -0.6775 2.2305
C 3.1447 -0.7011 -0.1296
H -3.1294 0.0453 -2.1432
H 4.6593 -1.5958 0.8823
H -2.8652 1.3855 -3.2779
C 2.7377 -0.2393 -1.3988
C -0.9185 0.4192 -0.7867
H 2.4702 -1.2170 1.8481
H 0.3380 2.3623 -1.9236
H -0.7529 2.5648 -3.3009
C -2.7179 1.0434 -2.2547
H -0.4646 -1.8261 4.6743
H 3.4642 -0.1822 -2.1994
H 1.1291 0.4386 -2.6147
C -0.6998 2.3352 -2.2376
C -1.4864 -0.4035 1.2872
C 0.8694 -0.4664 0.6465
H 5.0031 -1.2724 -0.7195
H -3.2518 1.7113 -1.5718
C 2.2035 -0.8242 0.8768
N 0.1937 -1.1903 2.8447
N 4.4842 -0.9943 0.0957

Structure: CN(C)c1nc2cccnc2c2cc(N)ccc12